## Bond strengths, computed (isolated molecules, 298.15 K, from a machine-learned potential, ±2 kJ/mol)

### O=C(O)CC=CC(=O)CCl

| bond | radicals formed | bond dissociation enthalpy (kJ/mol) |
| --- | --- | --- |
| O-H | [O]C(=O)CC=CC(=O)CCl + hydrogen atom ([H]) | 463.1 |
| C-O | O=[C]CC=CC(=O)CCl + hydroxyl radical ([OH]) | 458.7 |
| C-H | O=C(O)C[C]=CC(=O)CCl + hydrogen atom ([H]) | 456.3 |
| C-H | O=C(O)CC=[C]C(=O)CCl + hydrogen atom ([H]) | 453.6 |
| C-C | [CH2]C(=O)O + [CH]=CC(=O)CCl | 407.5 |
| C-C | [CH]=CCC(=O)O + O=[C]CCl | 402.4 |
| C-H | O=C([CH]Cl)C=CCC(=O)O + hydrogen atom ([H]) | 378.9 |
| C-H | O=C(O)[CH]C=CC(=O)CCl + hydrogen atom ([H]) | 338.8 |
| C-C | O=[C]C=CCC(=O)O + [CH2]Cl | 331.9 |
| C-Cl | [CH2]C(=O)C=CCC(=O)O + chlorine atom ([Cl]) | 315.8 |
| C-C | O=[C]O + [CH2]C=CC(=O)CCl | 309.0 |

### O=C(O)CC=CC(=O)CO

| bond | radicals formed | bond dissociation enthalpy (kJ/mol) |
| --- | --- | --- |
| C-H | O=C(O)CC=[C]C(=O)CO + hydrogen atom ([H]) | 467.1 |
| O-H | [O]C(=O)CC=CC(=O)CO + hydrogen atom ([H]) | 463.6 |
| C-O | O=[C]CC=CC(=O)CO + hydroxyl radical ([OH]) | 459.2 |
| C-H | O=C(O)C[C]=CC(=O)CO + hydrogen atom ([H]) | 456.8 |
| O-H | [O]CC(=O)C=CCC(=O)O + hydrogen atom ([H]) | 454.5 |
| C-C | [CH]=CCC(=O)O + O=[C]CO | 415.3 |
| C-C | [CH2]C(=O)O + [CH]=CC(=O)CO | 405.7 |
| C-O | [CH2]C(=O)C=CCC(=O)O + hydroxyl radical ([OH]) | 376.6 |
| C-C | O=[C]C=CCC(=O)O + [CH2]O | 345.2 |
| C-H | O=C(O)[CH]C=CC(=O)CO + hydrogen atom ([H]) | 338.1 |
| C-H | O=C([CH]O)C=CCC(=O)O + hydrogen atom ([H]) | 333.5 |
| C-C | O=[C]O + [CH2]C=CC(=O)CO | 310.7 |

### O=CCC(=O)C=CCC(F)(F)F

| bond | radicals formed | bond dissociation enthalpy (kJ/mol) |
| --- | --- | --- |
| C-F | O=CCC(=O)C=CC[C](F)F + fluorine atom ([F]) | 533.5 |
| C-H | O=CCC(=O)[C]=CCC(F)(F)F + hydrogen atom ([H]) | 461.0 |
| C-H | O=CCC(=O)C=[C]CC(F)(F)F + hydrogen atom ([H]) | 459.0 |
| C-C | [CH]=CC(=O)CC=O + [CH2]C(F)(F)F | 432.8 |
| C-C | O=[C]CC=O + [CH]=CCC(F)(F)F | 405.6 |
| C-H | O=C[CH]C(=O)C=CCC(F)(F)F + hydrogen atom ([H]) | 376.6 |
| C-H | O=[C]CC(=O)C=CCC(F)(F)F + hydrogen atom ([H]) | 375.4 |
| C-H | O=CCC(=O)C=C[CH]C(F)(F)F + hydrogen atom ([H]) | 366.4 |
| C-C | [CH2]C=CC(=O)CC=O + F[C](F)F | 344.9 |
| C-C | formyl radical ([CH]=O) + [CH2]C(=O)C=CCC(F)(F)F | 317.9 |
| C-C | [CH2]C=O + O=[C]C=CCC(F)(F)F | 316.1 |

### O=CCC(=O)C=CCCc1ccccc1

| bond | radicals formed | bond dissociation enthalpy (kJ/mol) |
| --- | --- | --- |
| C-H | O=CCC(=O)C=CCCc1cc[c]cc1 + hydrogen atom ([H]) | 472.4 |
| C-H | O=CCC(=O)C=CCCc1c[c]ccc1 + hydrogen atom ([H]) | 470.9 |
| C-H | O=CCC(=O)C=CCCc1[c]cccc1 + hydrogen atom ([H]) | 470.1 |
| C-H | O=CCC(=O)[C]=CCCc1ccccc1 + hydrogen atom ([H]) | 454.6 |
| C-H | O=CCC(=O)C=[C]CCc1ccccc1 + hydrogen atom ([H]) | 449.3 |
| C-C | [CH2]CC=CC(=O)CC=O + phenyl radical ([c]1ccccc1) | 437.9 |
| C-C | [CH]=CC(=O)CC=O + [CH2]Cc1ccccc1 | 435.4 |
| C-C | O=[C]CC=O + [CH]=CCCc1ccccc1 | 416.3 |
| C-H | O=C[CH]C(=O)C=CCCc1ccccc1 + hydrogen atom ([H]) | 379.9 |
| C-H | O=[C]CC(=O)C=CCCc1ccccc1 + hydrogen atom ([H]) | 378.5 |
| C-H | O=CCC(=O)C=CC[CH]c1ccccc1 + hydrogen atom ([H]) | 377.7 |
| C-H | O=CCC(=O)C=C[CH]Cc1ccccc1 + hydrogen atom ([H]) | 356.4 |
| C-C | formyl radical ([CH]=O) + [CH2]C(=O)C=CCCc1ccccc1 | 329.1 |
| C-C | [CH2]C=O + O=[C]C=CCCc1ccccc1 | 320.1 |
| C-C | [CH2]C=CC(=O)CC=O + benzyl radical ([CH2]c1ccccc1) | 259.6 |

### O=CCC(=O)C=CCCl

| bond | radicals formed | bond dissociation enthalpy (kJ/mol) |
| --- | --- | --- |
| C-H | O=CCC(=O)[C]=CCCl + hydrogen atom ([H]) | 461.0 |
| C-H | O=CCC(=O)C=[C]CCl + hydrogen atom ([H]) | 451.5 |
| C-C | [CH]=CC(=O)CC=O + [CH2]Cl | 414.4 |
| C-C | O=[C]CC=O + [CH]=CCCl | 406.3 |
| C-H | O=C[CH]C(=O)C=CCCl + hydrogen atom ([H]) | 380.8 |
| C-H | O=[C]CC(=O)C=CCCl + hydrogen atom ([H]) | 375.3 |
| C-H | O=CCC(=O)C=C[CH]Cl + hydrogen atom ([H]) | 339.8 |
| C-C | formyl radical ([CH]=O) + [CH2]C(=O)C=CCCl | 316.2 |
| C-C | [CH2]C=O + O=[C]C=CCCl | 315.4 |
| C-Cl | [CH2]C=CC(=O)CC=O + chlorine atom ([Cl]) | 275.0 |

### O=CCC(=O)C=CCO

| bond | radicals formed | bond dissociation enthalpy (kJ/mol) |
| --- | --- | --- |
| C-H | O=CCC(=O)[C]=CCO + hydrogen atom ([H]) | 463.0 |
| C-H | O=CCC(=O)C=[C]CO + hydrogen atom ([H]) | 450.1 |
| O-H | [O]CC=CC(=O)CC=O + hydrogen atom ([H]) | 442.5 |
| C-C | [CH]=CC(=O)CC=O + [CH2]O | 411.5 |
| C-C | O=[C]CC=O + [CH]=CCO | 408.3 |
| C-H | O=C[CH]C(=O)C=CCO + hydrogen atom ([H]) | 378.9 |
| C-H | O=[C]CC(=O)C=CCO + hydrogen atom ([H]) | 374.8 |
| C-C | formyl radical ([CH]=O) + [CH2]C(=O)C=CCO | 320.0 |
| C-O | [CH2]C=CC(=O)CC=O + hydroxyl radical ([OH]) | 319.7 |
| C-C | [CH2]C=O + O=[C]C=CCO | 315.0 |
| C-H | O=CCC(=O)C=C[CH]O + hydrogen atom ([H]) | 285.5 |